Computed bond dissociation enthalpies (gas phase, 298.15 K, ±0.02 eV):

CCCC(=O)Nc1cccc(F)c1:

bond: radicals formed, bond dissociation enthalpy (eV)
- C-C: [CH3] + [CH2]CC(=O)Nc1cccc(F)c1, 3.884
- C-C: [CH2]C + [CH2]C(=O)Nc1cccc(F)c1, 3.706
- C-C: [CH2]CC + O=[C]Nc1cccc(F)c1, 3.819
- C-N: CCC[C]=O + [NH]c1cccc(F)c1, 3.642
- C-N: CCCC([NH])=O + Fc1c[c]ccc1, 4.786
- C-F: CCCC(=O)Nc1c[c]ccc1 + [F], 5.488
- C-H: [CH2]CCC(=O)Nc1cccc(F)c1 + [H], 4.419
- C-H: C[CH]CC(=O)Nc1cccc(F)c1 + [H], 4.263
- C-H: CC[CH]C(=O)Nc1cccc(F)c1 + [H], 4.064
- N-H: CCCC(=O)[N]c1cccc(F)c1 + [H], 4.334
- C-H: CCCC(=O)Nc1[c]ccc(F)c1 + [H], 4.942
- C-H: CCCC(=O)Nc1c[c]cc(F)c1 + [H], 4.908
- C-H: CCCC(=O)Nc1cc[c]c(F)c1 + [H], 5.028
- C-H: CCCC(=O)Nc1[c]c(F)ccc1 + [H], 5.012

CCCC(=O)Nc1cccc(N)c1:

- C-C: [CH3] + [CH2]CC(=O)Nc1cccc(N)c1, 3.904
- C-C: [CH2]C + [CH2]C(=O)Nc1cccc(N)c1, 3.700
- C-C: [CH2]CC + Nc1cccc(N[C]=O)c1, 3.794
- C-N: CCC[C]=O + [NH]c1cccc(N)c1, 3.635
- C-N: CCCC([NH])=O + Nc1c[c]ccc1, 4.796
- C-N: CCCC(=O)Nc1c[c]ccc1 + [NH2], 4.541
- C-H: [CH2]CCC(=O)Nc1cccc(N)c1 + [H], 4.408
- C-H: C[CH]CC(=O)Nc1cccc(N)c1 + [H], 4.264
- C-H: CC[CH]C(=O)Nc1cccc(N)c1 + [H], 4.071
- N-H: CCCC(=O)[N]c1cccc(N)c1 + [H], 4.182
- C-H: CCCC(=O)Nc1[c]ccc(N)c1 + [H], 4.946
- C-H: CCCC(=O)Nc1c[c]cc(N)c1 + [H], 4.886
- C-H: CCCC(=O)Nc1cc[c]c(N)c1 + [H], 4.944
- N-H: CCCC(=O)Nc1cccc([NH])c1 + [H], 3.973
- C-H: CCCC(=O)Nc1[c]c(N)ccc1 + [H], 4.932